Isomers of C8H15NO2 (calculated, isolated molecules, 298.15 K, ±0.2 kcal/mol)

isomer	ΔH relative to the lowest isomer listed (kcal/mol)
COCCC(=O)/N=C\C(C)C	0.4
COCCC(=O)/N=C/C(C)C	0.0